# Bond lengths and angles, computed (gas phase, atoms numbered as in the SMILES, hydrogens last)

## COc1ccc(CBr)cc1

bond: length (Å)
C1-O2: 1.415
O2-C3: 1.358
C3:C4: 1.397
C4:C5: 1.382
C5:C6: 1.398
C6-C7: 1.486
C7-Br8: 1.968
C6:C9: 1.389
C9:C10: 1.393
C10:C3: 1.392

angle: value (degrees)
C1-O2-C3: 116.9
O2-C3-C4: 115.7
O2-C3-C10: 124.4
C4-C3-C10: 119.9
C3-C4-C5: 120.0
C4-C5-C6: 120.9
C5-C6-C7: 120.7
C5-C6-C9: 118.5
C7-C6-C9: 120.8
C6-C7-Br8: 111.6
C6-C9-C10: 121.4
C9-C10-C3: 119.4

## C[Si](C)(C)CBr

bond: length (Å)
C1-Si2: 1.862
Si2-C3: 1.862
Si2-C4: 1.868
Si2-C5: 1.884
C5-Br6: 1.955

angle: value (degrees)
C1-Si2-C3: 111.1
C1-Si2-C4: 110.5
C1-Si2-C5: 109.0
C3-Si2-C4: 110.5
C3-Si2-C5: 109.0
C4-Si2-C5: 106.7
Si2-C5-Br6: 110.7

## Clc1ccc(CBr)cc1

bond: length (Å)
Cl1-C2: 1.730
C2:C3: 1.388
C3:C4: 1.388
C4:C5: 1.394
C5-C6: 1.489
C6-Br7: 1.962
C5:C8: 1.394
C8:C9: 1.388
C9:C2: 1.389

angle: value (degrees)
Cl1-C2-C3: 119.4
Cl1-C2-C9: 119.4
C3-C2-C9: 121.2
C2-C3-C4: 119.0
C3-C4-C5: 120.9
C4-C5-C6: 120.4
C4-C5-C8: 119.0
C6-C5-C8: 120.5
C5-C6-Br7: 111.0
C5-C8-C9: 120.8
C8-C9-C2: 119.1

## FC(F)(F)CBr

bond: length (Å)
F1-C2: 1.331
C2-F3: 1.331
C2-F4: 1.340
C2-C5: 1.508
C5-Br6: 1.922

angle: value (degrees)
F1-C2-F3: 108.0
F1-C2-F4: 107.6
F1-C2-C5: 112.4
F3-C2-F4: 107.6
F3-C2-C5: 112.3
F4-C2-C5: 108.7
C2-C5-Br6: 111.7

## FC(F)(F)OCBr

bond: length (Å)
F1-C2: 1.336
C2-F3: 1.316
C2-F4: 1.329
C2-O5: 1.351
O5-C6: 1.404
C6-Br7: 1.939

angle: value (degrees)
F1-C2-F3: 108.7
F1-C2-F4: 106.9
F1-C2-O5: 111.7
F3-C2-F4: 109.1
F3-C2-O5: 107.7
F4-C2-O5: 112.7
C2-O5-C6: 115.9
O5-C6-Br7: 112.4

## FC(F)CBr

bond: length (Å)
F1-C2: 1.351
C2-F3: 1.360
C2-C4: 1.505
C4-Br5: 1.929

angle: value (degrees)
F1-C2-F3: 107.2
F1-C2-C4: 110.5
F3-C2-C4: 108.0
C2-C4-Br5: 110.2